**Dissociation curves, computed (isolated molecules, molecules kept rigid in the shapes that they have in contact, zero with the same shapes far apart, ±0.1 kcal/mol)**

CC#CN and hydrogen cyanide, C#N, N···H

distance (Å)	interaction energy (kcal/mol)
1.81	-2.7
2.01	-4.9
2.21	-5.4
2.41	-5.2
2.61	-4.6
2.91	-3.7
3.21	-2.9
3.71	-2.0
4.21	-1.4
5.21	-0.7
6.21	-0.4
8.21	-0.2

CO[C@@H](C)Br and ammonia, N, Br···H

distance (Å)	interaction energy (kcal/mol)
2.48	-2.3
2.68	-3.8
2.88	-4.2
3.08	-4.0
3.28	-3.5
3.58	-2.8
3.88	-2.2
4.38	-1.4
4.88	-0.9
5.88	-0.5
6.88	-0.3
8.88	-0.1

NC(=O)CS and hydrogen chloride, Cl, O···H

distance (Å)	interaction energy (kcal/mol)
1.35	-3.2
1.55	-7.8
1.75	-8.8
1.95	-8.2
2.15	-7.1
2.45	-5.4
2.75	-4.0
3.25	-2.4
3.75	-1.5
4.75	-0.6
5.75	-0.3
7.75	-0.1

C#C/C=C/N and N-methylacetamide, CNC(C)=O, H···O

distance (Å)	interaction energy (kcal/mol)
1.56	-4.2
1.76	-8.1
1.96	-8.9
2.16	-8.5
2.36	-7.5
2.66	-6.0
2.96	-4.7
3.46	-3.1
3.96	-2.0
4.96	-1.0
5.96	-0.6
7.96	-0.2

C=C(C)/C=N/O and ammonia, N, H···N

distance (Å)	interaction energy (kcal/mol)
1.45	-2.6
1.65	-8.1
1.85	-9.3
2.05	-8.7
2.25	-7.4
2.55	-5.5
2.85	-3.9
3.35	-2.2
3.85	-1.3
4.85	-0.5
5.85	-0.2
7.85	-0.1

C=C(C)CC=S and hydrogen fluoride, F, S···H

distance (Å)	interaction energy (kcal/mol)
1.80	-3.2
2.00	-7.1
2.20	-7.9
2.40	-7.5
2.60	-6.5
2.90	-4.9
3.20	-3.6
3.70	-2.1
4.20	-1.2
5.20	-0.4
6.20	-0.1
8.20	0.0